**Vibrations (computed, gas phase, harmonic)**

C1CC[C@@]23NCCC[C@@H]2COC[C@@H]3C1, C12H21NO

Vibrational wavenumbers, cm⁻¹: 108, 132, 176, 181, 209, 255, 274, 307, 348, 360, 376, 417, 428, 442, 479, 501, 540, 568, 602, 640, 695, 765, 809, 849, 866, 874, 878, 901, 932, 946, 964, 976, 981, 1019, 1023, 1041, 1061, 1089, 1114, 1123, 1133, 1140, 1143, 1163, 1173, 1191, 1196, 1221, 1236, 1241, 1262, 1287, 1304, 1318, 1325, 1326, 1342, 1357, 1364, 1369, 1375, 1380, 1385, 1389, 1396, 1402, 1413, 1429, 1482, 1490, 1492, 1496, 1500, 1502, 1507, 1508, 1520, 1522, 2950, 3004, 3018, 3020, 3024, 3025, 3029, 3032, 3035, 3041, 3047, 3066, 3067, 3072, 3076, 3085, 3089, 3090, 3092, 3097, 3552
Zero-point energy: 850 kJ/mol
Entropy at 298.15 K (vibrations below 60 cm^-1 counted as 60): 432.1 J/(mol K)
Rotational constants (GHz): 0.967, 0.718, 0.527

O=[N+]([O-])c1cnns1, C2HN3O2S

Vibrational wavenumbers, cm⁻¹: 70, 187, 198, 390, 478, 486, 606, 634, 749, 760, 835, 888, 901, 1115, 1155, 1258, 1333, 1384, 1518, 1596, 3267
Zero-point energy: 118 kJ/mol
Entropy at 298.15 K (vibrations below 60 cm^-1 counted as 60): 342.1 J/(mol K)
Rotational constants (GHz): 4.054, 1.518, 1.105

CN(C)[C@H](C=O)/C=C/c1ccc(C#N)cc1, C13H14N2O

Vibrational wavenumbers, cm⁻¹: 17, 35, 55, 64, 81, 100, 137, 154, 193, 232, 248, 262, 286, 292, 351, 385, 406, 408, 442, 468, 483, 511, 548, 555, 598, 657, 729, 741, 827, 848, 851, 876, 897, 974, 989, 996, 1002, 1038, 1059, 1066, 1080, 1120, 1129, 1140, 1186, 1198, 1219, 1228, 1239, 1275, 1298, 1307, 1315, 1324, 1342, 1378, 1395, 1443, 1447, 1477, 1491, 1502, 1507, 1519, 1547, 1604, 1657, 1699, 1783, 2279, 2933, 2953, 2959, 2962, 3084, 3090, 3130, 3138, 3150, 3157, 3185, 3196, 3211, 3212
Zero-point energy: 636 kJ/mol
Entropy at 298.15 K (vibrations below 60 cm^-1 counted as 60): 534.2 J/(mol K)
Rotational constants (GHz): 1.451, 0.186, 0.178